**Enthalpies of isomers, calculated (gas phase, 298.15 K, ±1.2 kJ/mol)**

C9H17NO3S:

isomer                         ΔH relative to the lowest isomer listed (kJ/mol)
CC1(/C(=N\O)S(C)(=O)=O)CCCCC1  0.0
CC1(/C(=N/O)S(C)(=O)=O)CCCCC1  4.5

C5H10N2O2:

isomer                           ΔH relative to the lowest isomer listed (kJ/mol)
N[C@@H]1C[C@H](C(=O)O)CN1        0.0
CN[C@H]1C[C@@H]([N+](=O)[O-])C1  390.8

C16H27NO:

isomer                                               ΔH relative to the lowest isomer listed (kJ/mol)
NC(=O)[C@@H]1CCC[C@@H]2C[C@@H]3CCCC[C@@H]3C[C@H]2C1  0.0
NC(=O)[C@@H]1CCC[C@@H]2C[C@H]3CCCC[C@H]3C[C@H]2C1    1.2
NC(=O)[C@@H]1CCC[C@H]2C[C@@H]3CCCC[C@@H]3C[C@@H]2C1  3.9
NC(=O)[C@@H]1CCC[C@@H]2C[C@H]3CCCC[C@@H]3C[C@H]2C1   21.8